Reaction thermochemistry, computed (isolated molecules, 298.15 K, ±0.04 eV):

reaction: type, ΔH (eV), Gibbs energy of reaction (eV)
NC(=O)c1ccc2nc([N+](=O)[O-])[nH]c2c1 + C ⇌ Cc1ccc2nc([N+](=O)[O-])[nH]c2c1 + NC=O: exchange of groups with methane, 0.341, 0.208
NC(=O)c1ccc2nc([N+](=O)[O-])[nH]c2c1 + 3 [H][H] ⇌ NC(=O)c1ccc2nc(N)[nH]c2c1 + 2 O: reduction of the nitro group with hydrogen, -5.211, -5.073